Bonds broken and formed, computed (gas phase, 298.15 K, bond dissociation enthalpies in kcal/mol, ±0.5 kcal/mol):

CC(F)CC(C)(C)C + hydrogen chloride, Cl → CC(C)(C)CCl + CCF
Broken: C-C in CC(F)CC(C)(C)C 90.1, Cl-H in hydrogen chloride, Cl 103.0
Formed: C-Cl in CC(C)(C)CCl 86.1, C-H in CCF 99.2
ΔH = 193.1 - 185.3 = 7.8 kcal/mol